Calculated positions (Å) and forces (eV/Å, ±0.009), one bond to hydrogen stretched or pressed. Atoms in the order of the SMILES, hydrogens last

| molecule | bond | relaxed length (Å) | length (Å) | force on H, away from its neighbour (eV/Å) | energy above the relaxed shape (eV) |
| --- | --- | --- | --- | --- | --- |
| CC[C@@H](Cl)CC[SiH3] | C6–H17 | 1.091 | 1.004 | 3.690 | 0.148 |
| C/N=C(\CCOC)OC | C7–H17 | 1.094 | 0.963 | 6.210 | 0.357 |

CC[C@@H](Cl)CC[SiH3]

20
positions, forces
C 2.862 1.487 0.615 0.024 -0.006 -0.003
C 1.741 0.954 -0.262 -0.014 0.018 -0.020
C 0.557 0.405 0.512 -0.003 -0.041 -0.004
Cl -0.204 1.726 1.474 -0.017 -0.001 0.003
C -0.488 -0.228 -0.391 0.040 -0.068 -0.032
C -1.641 -0.901 0.351 1.733 -2.365 -1.901
Si -2.858 -1.731 -0.800 0.019 -0.071 -0.026
H 2.520 2.320 1.224 -0.003 0.010 -0.003
H 3.698 1.828 0.006 -0.015 -0.004 0.013
H 3.231 0.709 1.285 0.003 0.001 0.000
H 2.117 0.137 -0.884 -0.002 0.004 0.002
H 1.382 1.731 -0.940 0.008 -0.008 0.009
H 0.895 -0.318 1.256 -0.004 0.010 -0.010
H 0.034 -0.965 -1.009 0.007 0.022 -0.005
H -0.869 0.540 -1.069 0.001 0.010 -0.009
H -1.248 -1.651 1.044 0.020 -0.035 -0.057
H -2.129 -0.224 0.910 -1.791 2.496 2.044
H -3.448 -0.738 -1.721 -0.004 0.013 -0.003
H -2.167 -2.758 -1.610 -0.008 0.005 -0.001
H -3.943 -2.382 -0.039 0.005 0.012 -0.001

C/N=C(\CCOC)OC

22
positions, forces
C -1.553 -0.907 -1.695 -0.018 -0.025 -0.005
N -1.597 -0.886 -0.240 -0.012 0.004 0.001
C -1.071 0.091 0.364 0.004 -0.015 0.024
C -0.388 1.308 -0.196 -0.003 -0.012 0.002
C 1.118 1.221 -0.043 0.031 -0.024 0.045
O 1.579 0.142 -0.825 -0.202 0.029 -0.101
C 2.966 -0.053 -0.675 -1.209 1.252 -5.618
O -1.058 0.140 1.718 0.009 0.019 -0.020
C -1.624 -0.988 2.376 -0.001 -0.003 -0.018
H -0.539 -0.777 -2.073 0.017 0.005 -0.004
H -2.190 -0.132 -2.126 0.001 0.003 0.004
H -1.927 -1.869 -2.036 0.002 0.010 0.003
H -0.640 1.432 -1.246 0.008 -0.004 -0.001
H -0.745 2.180 0.351 -0.003 0.014 0.008
H 1.380 1.066 1.010 -0.014 0.016 -0.010
H 1.584 2.155 -0.377 0.005 0.008 -0.012
H 3.190 -0.254 0.240 1.400 -1.299 5.909
H 3.245 -0.892 -1.305 0.003 0.031 -0.104
H 3.526 0.835 -0.987 -0.013 -0.003 -0.115
H -1.523 -0.785 3.437 -0.001 -0.002 0.014
H -1.091 -1.896 2.103 -0.007 0.000 0.000
H -2.671 -1.106 2.103 0.004 -0.001 0.002